Conformers (calculated, isolated molecules, atoms numbered as in the SMILES, hydrogens last, ±0.1 kcal/mol)

CP(C)[C@@]1([C@H](CC[C@@H]2CCCN2)Cc2cnnnc2)CCCCN1:

{"conformer": "1", "shape": "C1-P2-C4-C5 -91°; P2-C4-C5-C6 62°; C4-C5-C6-C7 164°; C5-C6-C7-C8 -61°; C6-C7-C8-C9 86°; P2 on C4 equatorial; C5 on C4 axial", "delta_e_kcal_per_mol": 0.00}
{"conformer": "2", "shape": "C1-P2-C4-C5 -180°; P2-C4-C5-C6 -157°; C4-C5-C6-C7 84°; C5-C6-C7-C8 174°; C6-C7-C8-C9 -175°; P2 on C4 equatorial; C5 on C4 axial", "delta_e_kcal_per_mol": 0.81}
{"conformer": "3", "shape": "C1-P2-C4-C5 177°; P2-C4-C5-C6 -162°; C4-C5-C6-C7 84°; C5-C6-C7-C8 86°; C6-C7-C8-C9 -70°; P2 on C4 equatorial; C5 on C4 axial", "delta_e_kcal_per_mol": 2.08}
{"conformer": "4", "shape": "C1-P2-C4-C5 164°; P2-C4-C5-C6 177°; C4-C5-C6-C7 157°; C5-C6-C7-C8 -67°; C6-C7-C8-C9 -59°", "delta_e_kcal_per_mol": 2.62}

CP(C)[C@@]1(C(F)(F)F)C[C@@H]1C(F)F:

{"conformer": "1", "shape": "C1-P2-C4-C5 -35°; P2-C4-C5-F6 66°; C9-C10-C11-F12 -147°", "delta_e_kcal_per_mol": 0.00}
{"conformer": "2", "shape": "C1-P2-C4-C5 168°; P2-C4-C5-F6 48°; C9-C10-C11-F12 -157°", "delta_e_kcal_per_mol": 1.47}
{"conformer": "3", "shape": "C1-P2-C4-C5 39°; P2-C4-C5-F6 171°; C9-C10-C11-F12 139°", "delta_e_kcal_per_mol": 1.72}
{"conformer": "4", "shape": "C1-P2-C4-C5 169°; P2-C4-C5-F6 -80°; C9-C10-C11-F12 -159°", "delta_e_kcal_per_mol": 2.11}
{"conformer": "5", "shape": "C1-P2-C4-C5 -92°; P2-C4-C5-F6 52°; C9-C10-C11-F12 139°", "delta_e_kcal_per_mol": 2.97}

CP(C)C1(C(F)F)NCCCN1:

{"conformer": "1", "shape": "C1-P2-C4-C5 74°; P2-C4-C5-F6 -69°; P2 on C4 axial; C5 on C4 equatorial", "delta_e_kcal_per_mol": 0.00}
{"conformer": "2", "shape": "C1-P2-C4-C5 38°; P2-C4-C5-F6 49°; P2 on C4 axial; C5 on C4 equatorial", "delta_e_kcal_per_mol": 1.45}
{"conformer": "3", "shape": "C1-P2-C4-C5 -179°; P2-C4-C5-F6 174°; P2 on C4 equatorial; C5 on C4 axial", "delta_e_kcal_per_mol": 1.50}
{"conformer": "4", "shape": "C1-P2-C4-C5 171°; P2-C4-C5-F6 62°; P2 on C4 equatorial; C5 on C4 axial", "delta_e_kcal_per_mol": 2.78}
{"conformer": "5", "shape": "C1-P2-C4-C5 67°; P2-C4-C5-F6 71°; P2 on C4 equatorial; C5 on C4 axial", "delta_e_kcal_per_mol": 3.87}

CP(C)[C@@]1(C(N)=O)NC[C@@H]2[C@@H](O)S[C@@]2(C=O)S1:

{"conformer": "1", "shape": "C1-P2-C4-C5 64°; P2-C4-C5-N6 95°; C4-C5-N6-H24 2°; C10-C11-O12-H31 -167°; S13-C14-C15-O16 -97°; P2 on C4 equatorial; C5 on C4 axial; C11 on C10 equatorial; S13 on C14 equatorial; C15 on C14 axial", "delta_e_kcal_per_mol": 0.00}
{"conformer": "2", "shape": "C1-P2-C4-C5 179°; P2-C4-C5-N6 86°; C4-C5-N6-H24 -171°; C10-C11-O12-H31 50°; S13-C14-C15-O16 -96°; P2 on C4 equatorial; C5 on C4 axial; C11 on C10 equatorial; S13 on C14 equatorial; C15 on C14 axial", "delta_e_kcal_per_mol": 0.60}
{"conformer": "3", "shape": "C1-P2-C4-C5 179°; P2-C4-C5-N6 86°; C4-C5-N6-H24 -171°; C10-C11-O12-H31 -166°; S13-C14-C15-O16 -96°; P2 on C4 equatorial; C5 on C4 axial; C11 on C10 equatorial; S13 on C14 equatorial; C15 on C14 axial", "delta_e_kcal_per_mol": 1.43}
{"conformer": "4", "shape": "C1-P2-C4-C5 -58°; P2-C4-C5-N6 -90°; C4-C5-N6-H24 -5°; C10-C11-O12-H31 45°; S13-C14-C15-O16 -98°; P2 on C4 equatorial; C5 on C4 axial; C11 on C10 equatorial; S13 on C14 equatorial; C15 on C14 axial", "delta_e_kcal_per_mol": 2.74}

CP(C)[C@@]1(C(N)=O)NC[C@@H]2[C@H](O)S[C@@]2(C=O)S1:

{"conformer": "1", "shape": "C1-P2-C4-C5 179°; P2-C4-C5-N6 86°; C4-C5-N6-H24 -171°; C10-C11-O12-H31 -39°; S13-C14-C15-O16 -91°; P2 on C4 equatorial; C5 on C4 axial; C11 on C10 equatorial; S13 on C14 equatorial; C15 on C14 axial; hydrogen bond O12-H···O16 1.87 Å", "delta_e_kcal_per_mol": 0.00}
{"conformer": "2", "shape": "C1-P2-C4-C5 170°; P2-C4-C5-N6 53°; C4-C5-N6-H24 -21°; C10-C11-O12-H31 -39°; S13-C14-C15-O16 -88°; P2 on C4 equatorial; C5 on C4 axial; C11 on C10 equatorial; S13 on C14 equatorial; C15 on C14 axial; hydrogen bond O12-H···O16 1.82 Å", "delta_e_kcal_per_mol": 4.28}
{"conformer": "3", "shape": "C1-P2-C4-C5 65°; P2-C4-C5-N6 97°; C4-C5-N6-H24 176°; C10-C11-O12-H31 -174°; S13-C14-C15-O16 -115°; P2 on C4 equatorial; C5 on C4 axial; C11 on C10 equatorial; S13 on C14 equatorial; C15 on C14 axial", "delta_e_kcal_per_mol": 4.37}
{"conformer": "4", "shape": "C1-P2-C4-C5 -159°; P2-C4-C5-N6 -66°; C4-C5-N6-H24 -173°; C10-C11-O12-H31 -177°; S13-C14-C15-O16 110°; P2 on C4 equatorial; C5 on C4 axial; C11 on C10 equatorial; S13 on C14 equatorial; C15 on C14 axial", "delta_e_kcal_per_mol": 6.04}
{"conformer": "5", "shape": "C1-P2-C4-C5 -33°; P2-C4-C5-N6 -74°; C4-C5-N6-H24 -35°; C10-C11-O12-H31 -177°; S13-C14-C15-O16 106°; P2 on C4 equatorial; C5 on C4 axial; C11 on C10 equatorial; S13 on C14 equatorial; C15 on C14 axial", "delta_e_kcal_per_mol": 6.09}

CP(C)[C@@]1(C(N)=O)NC[C@H]2[C@@H](O)S[C@@]2(C=O)S1:

{"conformer": "1", "shape": "C1-P2-C4-C5 -58°; P2-C4-C5-N6 -81°; C4-C5-N6-H24 -10°; C10-C11-O12-H31 19°; S13-C14-C15-O16 -120°; P2 on C4 equatorial; C5 on C4 axial; C11 on C10 axial; S13 on C14 axial; C15 on C14 axial; hydrogen bond O12-H···N8 2.01 Å", "delta_e_kcal_per_mol": 0.00}
{"conformer": "2", "shape": "C1-P2-C4-C5 -40°; P2-C4-C5-N6 102°; C4-C5-N6-H24 177°; C10-C11-O12-H31 60°; S13-C14-C15-O16 -97°", "delta_e_kcal_per_mol": 1.92}
{"conformer": "3", "shape": "C1-P2-C4-C5 -41°; P2-C4-C5-N6 101°; C4-C5-N6-H24 179°; C10-C11-O12-H31 -167°; S13-C14-C15-O16 -95°", "delta_e_kcal_per_mol": 2.87}
{"conformer": "4", "shape": "C1-P2-C4-C5 54°; P2-C4-C5-N6 86°; C4-C5-N6-H24 12°; C10-C11-O12-H31 -166°; S13-C14-C15-O16 -91°", "delta_e_kcal_per_mol": 3.72}
{"conformer": "5", "shape": "C1-P2-C4-C5 60°; P2-C4-C5-N6 152°; C4-C5-N6-H24 172°; C10-C11-O12-H31 53°; S13-C14-C15-O16 -133°; hydrogen bond N6-H···O16 2.05 Å", "delta_e_kcal_per_mol": 4.00}